A distorted molecule: calculated positions (bohr), relaxed positions (bohr), forces (hartree/bohr, ±0.00018) and work on the way back, half of force times distance (hartree); atoms in the order of the SMILES, hydrogens last

## CO[C@H]1CC[C@H](c2ccc(C(F)(F)F)cc2)C1=O

| atom | x (bohr) | y (bohr) | z (bohr) | x0 (bohr) | y0 (bohr) | z0 (bohr) | Fx (hartree/bohr) | Fy (hartree/bohr) | Fz (hartree/bohr) | work (hartree) |
| --- | --- | --- | --- | --- | --- | --- | --- | --- | --- | --- |
| C1 | 8.723 | 1.384 | 0.463 | 8.745 | 1.434 | 0.523 | 0.0112 | 0.0399 | 0.0173 | 0.0016 |
| O2 | 6.818 | 2.878 | 1.798 | 6.873 | 2.858 | 1.812 | 0.0233 | -0.0193 | -0.0210 | 0.0007 |
| C3 | 4.652 | 1.471 | 2.181 | 4.637 | 1.519 | 2.234 | -0.0232 | 0.0211 | 0.0139 | 0.0010 |
| C4 | 3.053 | 2.755 | 4.217 | 3.022 | 2.734 | 4.273 | -0.0135 | -0.0144 | 0.0223 | 0.0010 |
| C5 | 0.340 | 1.696 | 3.711 | 0.391 | 1.661 | 3.748 | 0.0408 | -0.0193 | -0.0030 | 0.0013 |
| C6 | 0.131 | 1.862 | 0.828 | 0.144 | 1.833 | 0.870 | 0.0056 | -0.0577 | 0.0169 | 0.0012 |
| C7 | -1.814 | 0.163 | -0.410 | -1.823 | 0.224 | -0.410 | 0.0166 | 0.0328 | 0.0043 | 0.0009 |
| C8 | -3.521 | -1.205 | 0.945 | -3.496 | -1.264 | 0.978 | -0.0180 | -0.0336 | 0.0357 | 0.0014 |
| C9 | -5.317 | -2.764 | -0.207 | -5.321 | -2.721 | -0.225 | 0.0150 | 0.0315 | -0.0073 | 0.0007 |
| C10 | -5.507 | -2.613 | -2.788 | -5.480 | -2.707 | -2.842 | -0.0130 | -0.0247 | -0.0346 | 0.0019 |
| C11 | -7.529 | -4.220 | -4.133 | -7.505 | -4.200 | -4.139 | 0.0140 | 0.0187 | 0.0178 | 0.0003 |
| F12 | -8.201 | -6.242 | -2.751 | -8.175 | -6.242 | -2.808 | 0.0024 | 0.0034 | -0.0088 | 0.0003 |
| F13 | -9.611 | -2.810 | -4.444 | -9.611 | -2.825 | -4.475 | -0.0034 | -0.0050 | -0.0055 | 0.0001 |
| F14 | -6.749 | -4.990 | -6.407 | -6.784 | -4.993 | -6.427 | -0.0055 | -0.0025 | 0.0038 | 0.0001 |
| C15 | -3.890 | -1.157 | -4.281 | -3.828 | -1.228 | -4.255 | 0.0244 | 0.0091 | 0.0574 | 0.0012 |
| C16 | -1.982 | 0.250 | -2.995 | -2.018 | 0.231 | -3.045 | -0.0255 | -0.0190 | -0.0448 | 0.0018 |
| C17 | 2.859 | 1.326 | -0.113 | 2.862 | 1.421 | -0.058 | -0.0110 | 0.0224 | 0.0647 | 0.0028 |
| O18 | 3.590 | 1.157 | -2.189 | 3.523 | 1.176 | -2.222 | 0.0114 | -0.0093 | -0.0620 | 0.0006 |
| H19 | 9.257 | -0.235 | 1.569 | 9.204 | -0.277 | 1.586 | -0.0026 | -0.0108 | 0.0053 | 0.0003 |
| H20 | 8.133 | 0.875 | -1.410 | 8.126 | 0.922 | -1.370 | -0.0037 | -0.0014 | -0.0065 | -0.0001 |
| H21 | 10.397 | 2.652 | 0.430 | 10.408 | 2.629 | 0.411 | -0.0115 | -0.0096 | -0.0055 | 0.0001 |
| H22 | 5.041 | -0.436 | 2.756 | 5.046 | -0.454 | 2.759 | 0.0060 | -0.0155 | 0.0054 | 0.0002 |
| H23 | 3.732 | 2.379 | 6.192 | 3.711 | 2.334 | 6.166 | -0.0057 | -0.0007 | -0.0199 | 0.0003 |
| H24 | 3.036 | 4.791 | 4.041 | 3.046 | 4.777 | 3.991 | 0.0039 | 0.0056 | -0.0081 | 0.0002 |
| H25 | 0.353 | -0.274 | 4.397 | 0.328 | -0.313 | 4.347 | -0.0023 | 0.0042 | -0.0074 | 0.0001 |
| H26 | -1.089 | 2.623 | 4.738 | -1.105 | 2.668 | 4.735 | -0.0180 | 0.0159 | 0.0087 | 0.0005 |
| H27 | -0.231 | 3.736 | 0.414 | -0.229 | 3.814 | 0.384 | -0.0082 | 0.0417 | -0.0154 | 0.0018 |
| H28 | -3.459 | -1.334 | 3.023 | -3.403 | -1.290 | 3.018 | 0.0035 | 0.0068 | -0.0125 | 0.0003 |
| H29 | -6.637 | -3.827 | 0.836 | -6.605 | -3.867 | 0.871 | -0.0092 | -0.0119 | 0.0120 | 0.0003 |
| H30 | -3.908 | -1.214 | -6.246 | -3.951 | -1.222 | -6.294 | -0.0052 | 0.0004 | -0.0293 | 0.0008 |
| H31 | -0.674 | 1.302 | -4.165 | -0.725 | 1.362 | -4.145 | 0.0010 | 0.0015 | 0.0061 | 0.0001 |

Sum of the work: 0.0238 hartree. Energy above the relaxed shape: 0.0237 hartree